# Tautomers, computed (gas phase, 298.15 K, machine-learned potential, ±0.4 kcal/mol)

| tautomer A | tautomer B | ΔH (A to B) (kcal/mol) | ΔG (A to B) (kcal/mol) | B at equilibrium (%) |
| --- | --- | --- | --- | --- |
| ONc1cccnn1 | O=NC1=CC=CNN1 | 34.6 | 34.6 | <1 |
| ONc1cccnn1 | ON=c1cccn[nH]1 | -3.2 | -3.2 | >99 |